## Conformers of CN(C(=O)c1cnc(C(/C=N/O)=N\O)o1)C(C)(C)C, calculated (isolated molecules, atoms numbered as in the SMILES, hydrogens last, ±0.004 eV)

| conformer | shape | energy above the lowest (eV) |
| --- | --- | --- |
| 1 | C1-N2-C3-O4 150°; N2-C3-C5-C6 162°; N7-C8-C9-C10 -177°; C8-C9-C10-N11 3°; C10-N11-O12-H25 179°; hydrogen bond O14-H···N7 1.73 Å | 0.000 |
| 2 | C1-N2-C3-O4 -15°; N2-C3-C5-C6 147°; N7-C8-C9-C10 -179°; C8-C9-C10-N11 3°; C10-N11-O12-H25 180°; hydrogen bond O14-H···N7 1.73 Å | 0.111 |
| 3 | C1-N2-C3-O4 -149°; N2-C3-C5-C6 -161°; N7-C8-C9-C10 -6°; C8-C9-C10-N11 -148°; C10-N11-O12-H25 -178° | 0.223 |
| 4 | C1-N2-C3-O4 -150°; N2-C3-C5-C6 -161°; N7-C8-C9-C10 -3°; C8-C9-C10-N11 -149°; C10-N11-O12-H25 -178° | 0.223 |